Computed bond strengths (isolated molecules, 298.15 K, ±0.02 eV)

O=C(CO)c1cccc(Br)c1

bond	radicals formed	bond dissociation enthalpy (eV)
C-H	O=C([CH]O)c1cccc(Br)c1 + [H]	3.482
C-Br	O=C(CO)c1c[c]ccc1 + [Br]	3.536
C-C	O=[C]c1cccc(Br)c1 + [CH2]O	3.600
C-O	[CH2]C(=O)c1cccc(Br)c1 + [OH]	3.907
C-C	O=[C]CO + Brc1c[c]ccc1	4.342
O-H	[O]CC(=O)c1cccc(Br)c1 + [H]	4.746
C-H	O=C(CO)c1[c]ccc(Br)c1 + [H]	4.891
C-H	O=C(CO)c1c[c]cc(Br)c1 + [H]	4.903
C-H	O=C(CO)c1[c]c(Br)ccc1 + [H]	4.915
C-H	O=C(CO)c1cc[c]c(Br)c1 + [H]	4.955

O=C(CO)c1cccc(C(F)(F)F)c1

bond	radicals formed	bond dissociation enthalpy (eV)
C-H	O=C([CH]O)c1cccc(C(F)(F)F)c1 + [H]	3.476
C-C	O=[C]c1cccc(C(F)(F)F)c1 + [CH2]O	3.608
C-O	[CH2]C(=O)c1cccc(C(F)(F)F)c1 + [OH]	3.898
C-C	O=[C]CO + FC(F)(F)c1c[c]ccc1	4.352
O-H	[O]CC(=O)c1cccc(C(F)(F)F)c1 + [H]	4.746
C-C	O=C(CO)c1c[c]ccc1 + F[C](F)F	4.756
C-H	O=C(CO)c1[c]ccc(C(F)(F)F)c1 + [H]	4.889
C-H	O=C(CO)c1[c]c(C(F)(F)F)ccc1 + [H]	4.923
C-H	O=C(CO)c1c[c]cc(C(F)(F)F)c1 + [H]	4.927
C-H	O=C(CO)c1cc[c]c(C(F)(F)F)c1 + [H]	4.963
C-F	O=C(CO)c1cccc([C](F)F)c1 + [F]	5.157

O=C(CO)c1cccc(CO)c1

bond	radicals formed	bond dissociation enthalpy (eV)
C-H	O=C([CH]O)c1cccc(CO)c1 + [H]	3.490
C-O	[CH2]c1cccc(C(=O)CO)c1 + [OH]	3.531
C-H	O=C(CO)c1cccc([CH]O)c1 + [H]	3.589
C-C	O=[C]c1cccc(CO)c1 + [CH2]O	3.596
C-O	[CH2]C(=O)c1cccc(CO)c1 + [OH]	3.918
C-C	O=C(CO)c1c[c]ccc1 + [CH2]O	4.308
C-C	O=[C]CO + OCc1c[c]ccc1	4.370
O-H	[O]Cc1cccc(C(=O)CO)c1 + [H]	4.560
O-H	[O]CC(=O)c1cccc(CO)c1 + [H]	4.739
C-H	O=C(CO)c1[c]ccc(CO)c1 + [H]	4.870
C-H	O=C(CO)c1cc[c]c(CO)c1 + [H]	4.892
C-H	O=C(CO)c1c[c]cc(CO)c1 + [H]	4.896
C-H	O=C(CO)c1[c]c(CO)ccc1 + [H]	4.896

O=C(CO)c1cccc(Cc2ccccc2)c1

bond	radicals formed	bond dissociation enthalpy (eV)
C-H	O=C([CH]O)c1cccc(Cc2ccccc2)c1 + [H]	3.502
C-C	O=[C]c1cccc(Cc2ccccc2)c1 + [CH2]O	3.605
C-H	O=C(CO)c1cccc([CH]c2ccccc2)c1 + [H]	3.613
C-O	[CH2]C(=O)c1cccc(Cc2ccccc2)c1 + [OH]	3.926
C-C	[CH2]c1cccc(C(=O)CO)c1 + [c]1ccccc1	3.951
C-C	O=C(CO)c1c[c]ccc1 + [CH2]c1ccccc1	3.962
C-C	O=[C]CO + [c]1cccc(Cc2ccccc2)c1	4.390
O-H	[O]CC(=O)c1cccc(Cc2ccccc2)c1 + [H]	4.737
C-H	O=C(CO)c1[c]c(Cc2ccccc2)ccc1 + [H]	4.872
C-H	O=C(CO)c1[c]ccc(Cc2ccccc2)c1 + [H]	4.878
C-H	O=C(CO)c1cc[c]c(Cc2ccccc2)c1 + [H]	4.879
C-H	O=C(CO)c1cccc(Cc2[c]cccc2)c1 + [H]	4.885
C-H	O=C(CO)c1cccc(Cc2c[c]ccc2)c1 + [H]	4.887
C-H	O=C(CO)c1c[c]cc(Cc2ccccc2)c1 + [H]	4.887
C-H	O=C(CO)c1cccc(Cc2cc[c]cc2)c1 + [H]	4.902

O=C(CO)c1cccc(Cl)c1

bond	radicals formed	bond dissociation enthalpy (eV)
C-H	O=C([CH]O)c1cccc(Cl)c1 + [H]	3.482
C-C	O=[C]c1cccc(Cl)c1 + [CH2]O	3.600
C-O	[CH2]C(=O)c1cccc(Cl)c1 + [OH]	3.907
C-Cl	O=C(CO)c1c[c]ccc1 + [Cl]	4.178
C-C	O=[C]CO + Clc1c[c]ccc1	4.345
O-H	[O]CC(=O)c1cccc(Cl)c1 + [H]	4.745
C-H	O=C(CO)c1[c]ccc(Cl)c1 + [H]	4.893
C-H	O=C(CO)c1c[c]cc(Cl)c1 + [H]	4.907
C-H	O=C(CO)c1[c]c(Cl)ccc1 + [H]	4.936
C-H	O=C(CO)c1cc[c]c(Cl)c1 + [H]	4.974

O=C(CO)c1cccc(F)c1

bond	radicals formed	bond dissociation enthalpy (eV)
C-H	O=C([CH]O)c1cccc(F)c1 + [H]	3.485
C-C	O=[C]c1cccc(F)c1 + [CH2]O	3.604
C-O	[CH2]C(=O)c1cccc(F)c1 + [OH]	3.911
C-C	O=[C]CO + Fc1c[c]ccc1	4.354
O-H	[O]CC(=O)c1cccc(F)c1 + [H]	4.748
C-H	O=C(CO)c1[c]ccc(F)c1 + [H]	4.906
C-H	O=C(CO)c1c[c]cc(F)c1 + [H]	4.919
C-H	O=C(CO)c1[c]c(F)ccc1 + [H]	4.981
C-H	O=C(CO)c1cc[c]c(F)c1 + [H]	5.009
C-F	O=C(CO)c1c[c]ccc1 + [F]	5.471

O=C(CO)c1cccc(S)c1

bond	radicals formed	bond dissociation enthalpy (eV)
C-H	O=C([CH]O)c1cccc(S)c1 + [H]	3.488
S-H	O=C(CO)c1cccc([S])c1 + [H]	3.524
C-C	O=[C]c1cccc(S)c1 + [CH2]O	3.602
C-S	O=C(CO)c1c[c]ccc1 + [SH]	3.807
C-O	[CH2]C(=O)c1cccc(S)c1 + [OH]	3.915
C-C	O=[C]CO + Sc1c[c]ccc1	4.365
O-H	[O]CC(=O)c1cccc(S)c1 + [H]	4.751
C-H	O=C(CO)c1[c]c(S)ccc1 + [H]	4.878
C-H	O=C(CO)c1[c]ccc(S)c1 + [H]	4.893
C-H	O=C(CO)c1c[c]cc(S)c1 + [H]	4.909
C-H	O=C(CO)c1cc[c]c(S)c1 + [H]	4.912

O=C(CO)c1ccccc1

bond	radicals formed	bond dissociation enthalpy (eV)
C-H	O=C([CH]O)c1ccccc1 + [H]	3.498
C-C	O=[C]c1ccccc1 + [CH2]O	3.594
C-O	[CH2]C(=O)c1ccccc1 + [OH]	3.926
C-C	O=[C]CO + [c]1ccccc1	4.372
O-H	[O]CC(=O)c1ccccc1 + [H]	4.742
C-H	O=C(CO)c1[c]cccc1 + [H]	4.859
C-H	O=C(CO)c1cc[c]cc1 + [H]	4.897
C-H	O=C(CO)c1c[c]ccc1 + [H]	4.898